**Vibrations, computed (gas phase, harmonic)**

**C=C/C=C(\C(=O)CCl)c1ccc(N)cc1, C12H12ClNO**

Harmonic vibrations (cm^-1): 28, 44, 52, 77, 82, 136, 155, 165, 201, 261, 294, 297, 331, 363, 372, 417, 422, 464, 500, 542, 595, 620, 644, 667, 684, 729, 753, 820, 831, 834, 847, 915, 925, 941, 957, 968, 975, 978, 1024, 1034, 1091, 1132, 1146, 1199, 1206, 1222, 1279, 1290, 1310, 1311, 1324, 1356, 1372, 1452, 1465, 1469, 1556, 1620, 1628, 1656, 1671, 1675, 1739, 3101, 3140, 3146, 3161, 3172, 3178, 3181, 3192, 3204, 3246, 3570, 3673
Zero-point energy: 133.1 kcal/mol
Entropy at 298.15 K (vibrations below 60 cm^-1 counted as 60): 512.8 J/(mol K)
Rotational constants (GHz): 0.755, 0.338, 0.287

**C=C/C=C(\C(=O)CF)P(C)C, C8H12FOP**

Harmonic vibrations (cm^-1): 25, 39, 78, 88, 115, 139, 157, 176, 210, 217, 247, 256, 301, 334, 368, 403, 510, 552, 634, 681, 695, 716, 722, 834, 884, 887, 930, 935, 945, 968, 974, 1009, 1033, 1101, 1183, 1226, 1265, 1317, 1328, 1331, 1349, 1380, 1456, 1463, 1468, 1476, 1481, 1487, 1623, 1682, 1742, 3024, 3033, 3060, 3111, 3120, 3123, 3130, 3134, 3142, 3150, 3160, 3248
Zero-point energy: 114.2 kcal/mol
Entropy at 298.15 K (vibrations below 60 cm^-1 counted as 60): 486.8 J/(mol K)
Rotational constants (GHz): 1.172, 0.703, 0.589

**C=C/C=C(/C(=O)CF)S(C)(=O)=O, C7H9FO3S**

Harmonic vibrations (cm^-1): 44, 74, 109, 127, 144, 160, 195, 206, 221, 231, 284, 319, 354, 376, 428, 445, 520, 550, 560, 663, 671, 700, 789, 946, 952, 970, 976, 982, 1003, 1027, 1035, 1080, 1176, 1225, 1237, 1284, 1323, 1333, 1353, 1378, 1396, 1453, 1457, 1470, 1484, 1615, 1666, 1747, 3063, 3092, 3145, 3151, 3161, 3162, 3198, 3217, 3251
Zero-point energy: 97.5 kcal/mol
Entropy at 298.15 K (vibrations below 60 cm^-1 counted as 60): 467.4 J/(mol K)
Rotational constants (GHz): 1.025, 0.732, 0.529

**C=C/C=C(/C(=O)CF)c1cccs1, C10H9FOS**

Harmonic vibrations (cm^-1): 13, 38, 72, 84, 109, 112, 174, 214, 239, 297, 332, 349, 391, 441, 508, 574, 594, 630, 670, 700, 715, 758, 762, 853, 866, 917, 922, 945, 961, 961, 1015, 1032, 1056, 1085, 1105, 1146, 1203, 1223, 1254, 1275, 1319, 1340, 1389, 1420, 1453, 1478, 1484, 1567, 1629, 1670, 1768, 3047, 3097, 3151, 3163, 3178, 3211, 3226, 3248, 3254
Zero-point energy: 102.5 kcal/mol
Entropy at 298.15 K (vibrations below 60 cm^-1 counted as 60): 476.8 J/(mol K)
Rotational constants (GHz): 0.722, 0.619, 0.380

**C=C/C=C(\C(=O)CF)c1cccs1, C10H9FOS**

Harmonic vibrations (cm^-1): 32, 47, 72, 84, 111, 146, 158, 186, 249, 276, 337, 362, 403, 473, 506, 526, 588, 631, 669, 705, 709, 727, 762, 843, 852, 886, 916, 925, 942, 972, 1020, 1025, 1067, 1098, 1102, 1188, 1194, 1257, 1260, 1280, 1326, 1372, 1383, 1387, 1456, 1474, 1485, 1560, 1626, 1670, 1748, 3065, 3132, 3142, 3149, 3201, 3202, 3226, 3247, 3255
Zero-point energy: 102.5 kcal/mol
Entropy at 298.15 K (vibrations below 60 cm^-1 counted as 60): 475.3 J/(mol K)
Rotational constants (GHz): 0.967, 0.538, 0.411

**C=C/C=C(/C(=O)CN)C(F)(F)F, C7H8F3NO**

Harmonic vibrations (cm^-1): 16, 58, 76, 103, 137, 170, 189, 206, 248, 258, 328, 349, 361, 421, 455, 542, 544, 650, 655, 697, 738, 787, 902, 912, 943, 962, 985, 998, 1030, 1122, 1160, 1166, 1189, 1197, 1221, 1277, 1339, 1381, 1406, 1413, 1465, 1470, 1634, 1673, 1682, 1754, 3054, 3114, 3151, 3152, 3238, 3256, 3510, 3586
Zero-point energy: 92.0 kcal/mol
Entropy at 298.15 K (vibrations below 60 cm^-1 counted as 60): 464.1 J/(mol K)
Rotational constants (GHz): 1.220, 0.688, 0.480